## Geometry, computed (gas phase, Å, at the energy minimum)

### CC(C)[C@H]1C[C@H](NN)C[C@H](O)[C@@H]1S(C)(=O)=O, C10H22N2O3S

38
CC(C)[C@H]1C[C@H](NN)C[C@H](O)[C@@H]1S(C)(=O)=O C10H22N2O3S
C 0.64 0.78 3.11
C -0.37 -0.02 2.29
C -1.77 0.59 2.43
C 0.04 -0.31 0.82
C -0.61 -1.64 0.43
C -0.37 -2.09 -1.00
N 1.06 -2.36 -1.18
N 1.39 -3.05 -2.39
C -0.83 -0.99 -1.95
C -0.11 0.32 -1.68
O 1.26 0.24 -2.03
C -0.32 0.77 -0.22
S 0.60 2.30 0.10
C 0.70 3.15 -1.45
O -0.21 3.12 0.96
O 1.94 1.96 0.50
H 0.65 1.83 2.83
H 0.37 0.72 4.17
H 1.65 0.39 2.99
H -0.41 -1.01 2.75
H -2.08 0.56 3.47
H -2.52 0.04 1.85
H -1.77 1.63 2.11
H 1.13 -0.43 0.80
H -0.25 -2.41 1.11
H -1.69 -1.58 0.58
H -0.95 -3.00 -1.20
H 1.39 -2.95 -0.42
H 0.63 -3.67 -2.66
H 1.49 -2.36 -3.12
H -0.65 -1.27 -2.99
H -1.91 -0.86 -1.83
H -0.54 1.08 -2.33
H 1.60 -0.56 -1.59
H -1.37 1.07 -0.11
H -0.30 3.38 -1.81
H 1.21 4.08 -1.19
H 1.29 2.57 -2.15

Rotational constants (GHz): 0.683, 0.407, 0.312

### CC(C)[C@H]1C[C@H](NN)C[C@@H](O)[C@H]1S(C)(=O)=O, C10H22N2O3S

38
CC(C)[C@H]1C[C@H](NN)C[C@@H](O)[C@H]1S(C)(=O)=O C10H22N2O3S
C -0.94 -2.51 1.69
C -1.30 -1.60 0.52
C -2.71 -1.05 0.75
C -0.25 -0.47 0.41
C 1.13 -0.97 -0.00
C 2.20 0.10 0.24
N 2.33 0.37 1.67
N 2.89 -0.70 2.43
C 1.84 1.40 -0.47
C 0.42 1.84 -0.18
O 0.07 3.01 -0.92
C -0.63 0.76 -0.45
S -0.87 0.37 -2.20
C -1.83 1.72 -2.82
O -1.70 -0.80 -2.28
O 0.39 0.37 -2.89
H -1.69 -3.30 1.79
H 0.02 -3.00 1.56
H -0.92 -1.95 2.63
H -1.30 -2.18 -0.40
H -3.08 -0.51 -0.12
H -2.73 -0.38 1.61
H -3.40 -1.86 0.94
H -0.16 -0.05 1.42
H 1.14 -1.24 -1.06
H 1.39 -1.86 0.56
H 3.16 -0.27 -0.17
H 2.96 1.15 1.80
H 2.13 -1.31 2.71
H 3.52 -1.25 1.86
H 1.96 1.27 -1.55
H 2.53 2.19 -0.15
H 0.33 2.06 0.89
H 0.75 3.67 -0.77
H -1.60 1.14 -0.14
H -1.26 2.64 -2.75
H -2.76 1.78 -2.26
H -2.03 1.45 -3.86

Rotational constants (GHz): 0.611, 0.434, 0.312

### CC(C)[C@H]1C[C@@H](NN)C[C@H](O)[C@@H]1S(C)(=O)=O, C10H22N2O3S

38
CC(C)[C@H]1C[C@@H](NN)C[C@H](O)[C@@H]1S(C)(=O)=O C10H22N2O3S
C 2.09 1.98 1.65
C 0.64 1.52 1.54
C 0.19 0.87 2.84
C 0.44 0.62 0.30
C 1.28 -0.66 0.37
C 1.21 -1.47 -0.91
N 2.01 -2.68 -0.75
N 2.27 -3.38 -1.97
C -0.24 -1.84 -1.21
C -1.12 -0.60 -1.29
O -0.72 0.13 -2.43
C -1.01 0.21 0.01
S -2.10 1.64 -0.08
C -3.65 1.02 -0.66
O -2.34 2.16 1.23
O -1.57 2.50 -1.11
H 2.18 2.76 2.41
H 2.45 2.39 0.71
H 2.76 1.17 1.95
H 0.03 2.41 1.39
H 0.78 -0.02 3.07
H -0.87 0.60 2.82
H 0.32 1.57 3.67
H 0.78 1.20 -0.56
H 2.32 -0.40 0.57
H 0.94 -1.29 1.20
H 1.58 -0.86 -1.74
H 2.91 -2.43 -0.38
H 2.29 -2.73 -2.75
H 1.50 -4.02 -2.13
H -0.60 -2.50 -0.42
H -0.32 -2.37 -2.15
H -2.16 -0.94 -1.41
H -0.96 1.06 -2.32
H -1.41 -0.39 0.83
H -4.32 1.87 -0.59
H -3.56 0.68 -1.69
H -3.99 0.22 -0.01

Rotational constants (GHz): 0.660, 0.364, 0.271

### CC(C)[C@H]1C[C@H](NN)CCN1, C8H19N3

30
CC(C)[C@H]1C[C@H](NN)CCN1 C8H19N3
C -0.91 -0.56 2.26
C 0.07 -1.16 1.26
C 0.38 -2.61 1.63
C -0.46 -1.09 -0.18
C -1.01 0.28 -0.59
C 0.11 1.30 -0.73
N -0.43 2.58 -1.17
N -1.15 3.21 -0.11
C 1.12 0.80 -1.75
C 1.62 -0.59 -1.37
N 0.56 -1.56 -1.12
H -0.57 -0.75 3.28
H -1.02 0.51 2.13
H -1.90 -1.02 2.15
H 1.00 -0.59 1.31
H 0.83 -2.67 2.62
H 1.06 -3.06 0.91
H -0.54 -3.20 1.65
H -1.29 -1.81 -0.24
H -1.49 0.19 -1.56
H -1.76 0.65 0.11
H 0.62 1.42 0.24
H 0.34 3.17 -1.47
H -1.85 3.82 -0.51
H -0.53 3.77 0.47
H 1.96 1.49 -1.84
H 0.63 0.76 -2.73
H 2.27 -0.98 -2.15
H 2.23 -0.51 -0.46
H 0.12 -1.78 -2.00

Rotational constants (GHz): 1.537, 0.801, 0.592